Geometry and vibrations (calculated, isolated molecules, Å, at the energy minimum)

N#CN1C[C@H](C(=O)OC(=O)[C@H]2CCCc3nccnc3C2)C[C@H]1F, C16H17FN4O3:

41
C16H17FN4O3
H 0.2044 -3.6120 -2.6764
C 0.8364 0.3256 2.8114
H -2.0809 -3.0455 -3.2510
C -0.1693 -1.8044 0.2089
H 0.9484 0.3912 5.0073
H -0.8957 -3.8893 -1.3410
N -1.2871 1.1138 -3.1770
H 2.1431 -0.8872 -1.0979
F 1.7787 2.6650 4.3131
H -2.1944 -1.8754 -1.9540
C 1.3065 -1.1956 -1.7208
H 0.3689 3.1468 -1.0818
N -0.2055 4.8260 1.7794
C -0.5774 0.0139 -2.9233
H -0.1431 -1.6426 -4.2005
C -0.9861 -1.2467 -3.6253
N 0.0751 2.5418 2.7410
C 0.3517 0.7786 4.1876
H 1.7098 -1.6033 -2.6507
H -0.6873 0.4874 4.3358
O -1.3452 -1.7434 0.4034
C 0.3366 -1.0280 2.4040
O 0.7618 -1.3190 1.1100
C -1.5056 -2.3244 -2.6686
H -1.5159 3.1168 -2.7265
N 0.8293 1.1476 -1.3601
C 0.4924 0.0342 -2.0114
O -0.3014 -1.7875 3.0599
H 1.2811 -3.0317 -0.6508
C -0.0599 3.7743 2.2512
C -0.9414 2.2241 -2.5209
C 0.1057 2.2420 -1.6153
C 0.3298 1.4082 1.8420
C 0.4550 2.2848 4.0904
H -0.1494 2.8548 4.7900
H -0.5998 1.1138 1.3518
C 0.5291 -2.3301 -1.0206
H 1.9262 0.3047 2.7780
H -1.7654 -0.9722 -4.3330
C -0.4197 -3.1068 -1.9338
H 1.0606 1.6498 1.0754

Vibrational wavenumbers, cm⁻¹: 14, 24, 34, 43, 51, 61, 81, 89, 117, 119, 136, 154, 190, 194, 231, 257, 284, 305, 326, 357, 372, 398, 425, 431, 447, 474, 511, 518, 533, 540, 595, 596, 615, 638, 649, 696, 715, 740, 802, 820, 830, 848, 854, 870, 882, 893, 906, 908, 936, 956, 966, 980, 993, 1006, 1026, 1036, 1089, 1091, 1099, 1102, 1117, 1121, 1146, 1169, 1180, 1192, 1209, 1233, 1240, 1250, 1256, 1261, 1262, 1280, 1286, 1314, 1322, 1326, 1362, 1371, 1378, 1379, 1386, 1398, 1401, 1416, 1426, 1449, 1474, 1482, 1489, 1494, 1498, 1502, 1533, 1588, 1616, 1806, 1874, 2286, 3022, 3026, 3042, 3050, 3050, 3052, 3078, 3082, 3089, 3107, 3114, 3123, 3134, 3136, 3159, 3172, 3195
Zero-point energy: 203.4 kcal/mol
Entropy at 298.15 K (vibrations below 60 cm^-1 counted as 60): 635.0 J/(mol K)
Rotational constants (GHz): 0.390, 0.176, 0.133

CC(C)(C)[C@H](N)C(=O)NC[SiH3], C7H18N2OSi:

29
C7H18N2OSi
H -1.7128 1.3678 2.9149
H 2.5583 -1.1546 -2.7464
H 1.0619 0.2224 -4.9825
C -0.8299 0.7590 2.7205
H -2.2856 -0.7589 -0.0074
H -0.7969 1.1779 -0.7067
H 2.2442 -1.0123 1.5215
H -0.5872 0.6621 -3.2728
H 1.5086 0.1068 2.4325
C 0.3467 -1.2483 -0.3804
N 1.5668 -0.2607 1.4937
Si 0.8504 0.4782 -3.5433
H -0.0386 -1.6741 1.6401
C -0.6606 1.4660 0.3358
C -2.2151 -0.3689 1.0049
H 0.9455 -1.8601 -2.7421
N 1.3585 -0.7057 -1.0934
H -0.8430 -0.0803 3.4188
O -0.4517 -2.0464 -0.8495
C -0.8534 0.2720 1.2692
H -1.3987 2.2352 0.5659
H 1.9125 -0.0085 -0.6215
C 0.2642 -0.7867 1.0736
H 0.3323 1.9012 0.4493
H -2.3960 -1.1955 1.6935
H 1.5691 1.7116 -3.1594
C 1.5106 -0.9561 -2.5166
H 0.0391 1.3822 2.9345
H -2.9994 0.3746 1.1535

Vibrational wavenumbers, cm⁻¹: 16, 47, 57, 96, 145, 177, 224, 238, 260, 262, 266, 294, 301, 323, 344, 380, 388, 422, 461, 493, 560, 590, 634, 676, 722, 764, 799, 835, 897, 939, 940, 951, 955, 957, 960, 967, 969, 1042, 1046, 1101, 1116, 1169, 1243, 1248, 1262, 1277, 1295, 1309, 1363, 1367, 1400, 1406, 1432, 1448, 1486, 1494, 1495, 1509, 1518, 1528, 1557, 1661, 1731, 2243, 2250, 2266, 3009, 3024, 3031, 3034, 3049, 3099, 3102, 3105, 3108, 3113, 3115, 3140, 3511, 3594, 3598
Zero-point energy: 156.1 kcal/mol
Entropy at 298.15 K (vibrations below 60 cm^-1 counted as 60): 490.3 J/(mol K)
Rotational constants (GHz): 1.497, 0.543, 0.522